Calculated isomers (gas phase, 298.15 K)

**C17H26N2O2S (±0.014 eV)**

isomer	relative enthalpy (eV)
C=CC#C[C@@H]1C[C@@H](NC(=O)[C@]2(C)CCCS[C@H](C)OC2)CN1	0.000
C=CC#C[C@@H]1C[C@@H](NC(=O)[C@@]2(C)CCCS[C@H](C)OC2)CN1	0.078
C=CC#C[C@@H]1C[C@@H](NC(=O)[C@]2(C)CCCS[C@@H](C)OC2)CN1	0.067
C=CC#C[C@@H]1C[C@@H](NC(=O)[C@@]2(C)CCCS[C@@H](C)OC2)CN1	0.070

**C6H14N2 (±0.008 eV)**

isomer	relative enthalpy (eV)
CN(C)[C@@H]1C[C@H]1CN	0.000
CN(C)[C@@H]1C[C@@H]1CN	0.045

**C6H7NO (±0.008 eV)**

isomer	relative enthalpy (eV)
C/C(=C\C#N)[C@@H]1CO1	0.000
C/C(=C/C#N)[C@@H]1CO1	0.088

**C6H9FN4O4 (±0.011 eV)**

isomer	relative enthalpy (eV)
CCO[C@@](O)(F)[C@H](/C=N\O)c1nnon1	0.019
CCO[C@@](O)(F)[C@@H](/C=N/O)c1nnon1	0.019
CCO[C@@](O)(F)[C@@H](/C=N\O)c1nnon1	0.026
CCO[C@@](O)(F)[C@H](/C=N/O)c1nnon1	0.000

**C8H11NO2 (±0.009 eV)**

isomer	relative enthalpy (eV)
N#CC[C@@H](C=O)/C=C\CCO	0.096
N#CC[C@@H](C=O)/C=C/CCO	0.000

**C12H16N4O3S (±0.013 eV)**

isomer	relative enthalpy (eV)
C[C@@H]1CCC[C@H]1NC(=O)O/N=C/c1cc(/C=N/O)sn1	0.083
C[C@@H]1CCC[C@H]1NC(=O)O/N=C\c1cc(/C=N/O)sn1	0.143
C[C@@H]1CCC[C@@H]1NC(=O)O/N=C\c1cc(/C=N\O)sn1	0.000
C[C@@H]1CCC[C@@H]1NC(=O)O/N=C/c1cc(/C=N\O)sn1	0.034

**C7H9N3O3S2 (±0.03 eV)**

isomer	relative enthalpy (eV)
O=S(=O)(Nc1cncnc1)[C@@H]1OCCS1	0.000
O=S(=O)(c1c[nH]nn1)[C@@H]1CO[C@H]2SC[C@@H]12	1.256

**C12H17N3O (±0.03 eV)**

isomer	relative enthalpy (eV)
CN[C@@H]1CC[C@H](CC(=O)c2cccnn2)C1	0.000
O=C(CCC[C@@H]1CCNC1)c1cccnn1	0.063
C(=C/[C@@H]1NCC[C@@H]2CC[C@@H]2N1)/c1ccno1	1.647